# Dissociation curves (calculated, gas phase, molecules kept rigid in the shapes that they have in contact, zero with the same shapes far apart, from a machine-learned potential, ±0.4 kJ/mol)

## hydrazine (NN) and carbon disulfide (S=C=S), N···S

distance (Å): energy (kJ/mol)
2.81: -4
3.01: -9
3.21: -10
3.41: -9
3.61: -8
3.91: -6
4.21: -4
4.71: -3
5.21: -2
6.21: -1
7.21: 0
9.21: 0

## OCC1=CCC1 and formamide (NC=O), O···H

1.57: -12
1.77: -31
1.97: -35
2.17: -32
2.37: -28
2.67: -22
2.97: -16
3.47: -10
3.97: -6
4.97: -3
5.97: -1
7.97: -1

## CSCP and ethylene oxide (C1CO1), P···O

2.76: -12
2.96: -19
3.16: -20
3.36: -19
3.56: -17
3.86: -14
4.16: -11
4.66: -7
5.16: -5
6.16: -2
7.16: -1
9.16: 0

## 2-pyridone (O=c1cccc[nH]1) and indole (c1ccc2[nH]ccc2c1), O···H

1.53: -26
1.73: -48
1.93: -52
2.13: -50
2.33: -44
2.63: -35
2.93: -27
3.43: -17
3.93: -11
4.93: -5
5.93: -3
7.93: -1